**Vibrations (calculated, gas phase, harmonic)**

**COCC/C(=N/O)c1ccncc1, C9H12N2O2**

Frequencies (harmonic, cm-1): 27, 31, 65, 97, 100, 178, 195, 232, 265, 278, 328, 353, 380, 414, 471, 508, 543, 606, 664, 680, 744, 763, 837, 853, 887, 959, 979, 992, 1003, 1008, 1035, 1081, 1092, 1107, 1130, 1172, 1187, 1210, 1241, 1249, 1256, 1286, 1322, 1356, 1360, 1406, 1424, 1441, 1468, 1482, 1501, 1512, 1529, 1530, 1598, 1645, 1704, 2981, 2996, 3018, 3041, 3052, 3119, 3143, 3172, 3177, 3195, 3218, 3842
Zero-point energy: 128.3 kcal/mol
Entropy at 298.15 K (vibrations below 60 cm^-1 counted as 60): 469.9 J/(mol K)
Rotational constants (GHz): 0.980, 0.620, 0.498

**COCC/C(=N\O)c1ccncc1, C9H12N2O2**

Frequencies (harmonic, cm-1): 39, 58, 80, 95, 126, 172, 197, 232, 288, 304, 348, 379, 388, 405, 448, 478, 538, 633, 675, 684, 756, 774, 843, 863, 893, 940, 986, 994, 1005, 1009, 1042, 1083, 1094, 1112, 1117, 1170, 1188, 1210, 1243, 1255, 1256, 1288, 1312, 1357, 1377, 1416, 1423, 1441, 1482, 1483, 1500, 1513, 1532, 1535, 1595, 1645, 1677, 2992, 2999, 3046, 3056, 3073, 3126, 3143, 3173, 3176, 3218, 3218, 3841
Zero-point energy: 128.7 kcal/mol
Entropy at 298.15 K (vibrations below 60 cm^-1 counted as 60): 465.5 J/(mol K)
Rotational constants (GHz): 1.139, 0.555, 0.406

**CSC[C@H](CC(=O)OCNC(=O)c1cnsn1)n1nnc(Cl)n1, C10H12ClN7O3S2**

Frequencies (harmonic, cm-1): 17, 26, 34, 43, 59, 60, 67, 69, 78, 89, 110, 124, 153, 162, 178, 188, 205, 232, 246, 281, 318, 336, 356, 366, 402, 449, 463, 500, 523, 532, 556, 587, 633, 657, 700, 704, 720, 728, 736, 745, 776, 792, 802, 816, 845, 866, 885, 918, 970, 978, 985, 993, 1002, 1033, 1063, 1074, 1077, 1115, 1148, 1170, 1197, 1200, 1222, 1242, 1272, 1288, 1308, 1325, 1335, 1346, 1354, 1364, 1385, 1390, 1410, 1412, 1441, 1459, 1465, 1470, 1482, 1486, 1492, 1507, 1562, 1760, 1799, 3050, 3056, 3068, 3112, 3123, 3126, 3139, 3142, 3149, 3199, 3248, 3619
Zero-point energy: 155.5 kcal/mol
Entropy at 298.15 K (vibrations below 60 cm^-1 counted as 60): 671.9 J/(mol K)
Rotational constants (GHz): 0.402, 0.129, 0.114

**CC(C)CC(=O)c1cccc(C=O)c1, C12H14O2**

Frequencies (harmonic, cm-1): 29, 44, 81, 110, 118, 147, 173, 228, 243, 244, 260, 297, 353, 396, 418, 433, 445, 458, 484, 600, 657, 668, 699, 780, 812, 853, 895, 927, 934, 943, 962, 977, 985, 1015, 1016, 1024, 1028, 1108, 1125, 1152, 1180, 1192, 1208, 1260, 1264, 1307, 1338, 1350, 1371, 1406, 1408, 1417, 1423, 1455, 1471, 1495, 1501, 1512, 1515, 1521, 1634, 1648, 1746, 1756, 2935, 3016, 3026, 3028, 3051, 3064, 3097, 3104, 3112, 3130, 3175, 3200, 3207, 3214
Zero-point energy: 145.6 kcal/mol
Entropy at 298.15 K (vibrations below 60 cm^-1 counted as 60): 488.5 J/(mol K)
Rotational constants (GHz): 1.124, 0.372, 0.292

**CN[C@H]1[C@@H]2SC[C@H](C=O)[C@@H]2N[C@H]1C(=O)[Si](C)(C)C, C12H22N2O2SSi**

Frequencies (harmonic, cm-1): 28, 34, 43, 50, 72, 91, 115, 122, 128, 141, 148, 154, 157, 166, 180, 194, 204, 212, 228, 249, 282, 303, 332, 382, 390, 412, 427, 478, 483, 579, 632, 662, 680, 683, 704, 707, 714, 749, 756, 768, 782, 803, 826, 852, 867, 871, 884, 896, 917, 933, 982, 995, 1009, 1025, 1056, 1070, 1106, 1127, 1145, 1158, 1169, 1174, 1201, 1222, 1237, 1248, 1267, 1283, 1285, 1292, 1292, 1319, 1324, 1332, 1343, 1360, 1374, 1411, 1454, 1460, 1462, 1462, 1466, 1466, 1471, 1480, 1483, 1495, 1503, 1528, 1680, 1769, 2958, 2995, 3003, 3017, 3027, 3028, 3033, 3070, 3075, 3078, 3089, 3102, 3105, 3110, 3117, 3118, 3119, 3124, 3127, 3135, 3498, 3510
Zero-point energy: 208.6 kcal/mol
Entropy at 298.15 K (vibrations below 60 cm^-1 counted as 60): 640.2 J/(mol K)
Rotational constants (GHz): 0.593, 0.206, 0.188